**Deprotonation enthalpies (computed, isolated molecules, 298.15 K, ±2 kJ/mol)**

NS(=O)(=O)C1CCc2cc(S(=O)(=O)C(Br)C=NO)ccc2N1:

ion formed	atom	deprotonation enthalpy (kJ/mol)
[NH-]S(=O)(=O)C1CCc2cc(S(=O)(=O)C(Br)C=NO)ccc2N1	N	1349
NS(=O)(=O)C1CCc2cc(S(=O)(=O)C(Br)C=NO)ccc2[N-]1	N	1379
NS(=O)(=O)C1CCc2cc(S(=O)(=O)[C-](Br)C=NO)ccc2N1	C	1421
NS(=O)(=O)[C-]1CCc2cc(S(=O)(=O)C(Br)C=NO)ccc2N1	C	1458

NS(=O)(=O)C1CNC1:

ion formed	atom	deprotonation enthalpy (kJ/mol)
[NH-]S(=O)(=O)C1CNC1	N	1429
NS(=O)(=O)[C-]1CNC1	C	1547
NS(=O)(=O)C1C[N-]C1	N	1576

NS(=O)(=O)C1CNCC([N+](=O)[O-])C1:

ion formed	atom	deprotonation enthalpy (kJ/mol)
[NH-]S(=O)(=O)C1CNCC([N+](=O)[O-])C1	N	1408
NS(=O)(=O)C1CNC[C-]([N+](=O)[O-])C1	C	1454
NS(=O)(=O)C1C[N-]CC([N+](=O)[O-])C1	N	1523

NS(=O)(=O)C1COC(O)(O)N1:

ion formed	atom	deprotonation enthalpy (kJ/mol)
[NH-]S(=O)(=O)C1COC(O)(O)N1	N	1397
NS(=O)(=O)C1COC([O-])(O)N1	O	1402
NS(=O)(=O)C1COC(O)(O)[N-]1	N	1457
NS(=O)(=O)[C-]1COC(O)(O)N1	C	1496

NS(=O)(=O)C1COCN1:

ion formed	atom	deprotonation enthalpy (kJ/mol)
[NH-]S(=O)(=O)C1COCN1	N	1419
NS(=O)(=O)[C-]1COCN1	C	1528